# Calculated deprotonation enthalpies (gas phase, 298.15 K, from a machine-learned potential, ±0.03 eV)

## NC(=O)c1ccc2c([N+](=O)[O-])c[nH]c2c1

ion formed: atom; deprotonation enthalpy (eV)
- NC(=O)c1ccc2c([N+](=O)[O-])c[n-]c2c1: N; 13.972
- [NH-]C(=O)c1ccc2c([N+](=O)[O-])c[nH]c2c1: N; 15.080

## NCc1c[nH]c2cc(C(=O)O)ccc12

- NCc1c[n-]c2cc(C(=O)O)ccc12: N; 14.673
- NCc1c[nH]c2cc(C(=O)[O-])ccc12: O; 14.772
- [NH-]Cc1c[nH]c2cc(C(=O)O)ccc12: N; 16.864

## NCc1c[nH]c2cc(C(F)(F)F)ccc12

- NCc1c[n-]c2cc(C(F)(F)F)ccc12: N; 14.646
- [NH-]Cc1c[nH]c2cc(C(F)(F)F)ccc12: N; 16.799

## NCc1c[nH]c2cc(C(N)=O)ccc12

- NCc1c[n-]c2cc(C(N)=O)ccc12: N; 14.722
- [NH-]C(=O)c1ccc2c(CN)c[nH]c2c1: N; 15.366
- [NH-]Cc1c[nH]c2cc(C(N)=O)ccc12: N; 16.874